Distorted molecules, calculated positions (Å) and forces (eV/Å, ±0.009). Atoms in the order of the SMILES, hydrogens last

O=C1N[C@H]([N+](=O)[O-])[C@H]1CO

Energy above the relaxed shape: 3.553 eV

16
positions, forces
O -2.458 0.326 -0.734 -2.407 0.242 -1.270
C -1.367 0.542 -0.348 0.677 -1.320 0.241
N -0.907 0.917 0.827 1.842 1.421 5.446
C 0.509 0.430 0.806 -3.038 1.738 -3.739
N 1.486 1.639 0.740 6.667 -20.803 -4.450
O 2.649 1.192 0.425 -1.197 -0.116 -0.187
O 1.301 2.626 1.016 -5.307 19.516 5.218
C -0.043 0.116 -0.825 2.159 -3.177 3.940
C 0.146 -1.358 -1.015 -5.086 -1.858 -1.511
O -0.527 -2.255 0.121 -0.705 2.002 -2.827
H -1.359 1.274 1.686 -0.082 -0.474 -1.105
H 0.877 -0.422 1.422 -0.431 1.003 -0.500
H 0.453 0.732 -1.457 1.549 1.607 -2.240
H -0.299 -1.650 -2.074 0.470 0.315 2.188
H 1.085 -1.743 -1.034 2.935 -0.414 0.259
H -1.493 -2.349 -0.157 1.952 0.318 0.534

C=C(C)[C@H]1NC(=O)[C@@H]1C(C)(C)C

Energy above the relaxed shape: 11.736 eV

29
positions, forces
C -2.267 -2.652 -0.333 5.725 -0.348 -2.019
C -1.176 -1.825 -0.710 -4.726 0.334 -0.995
C -0.436 -2.190 -1.996 2.743 7.848 8.219
C -1.274 -0.312 -0.325 1.664 0.767 -1.093
N -2.144 0.034 0.943 5.932 -1.947 -7.066
C -1.142 0.151 1.690 3.455 6.918 8.347
O -1.195 0.605 2.968 0.815 -2.831 -5.652
C -0.076 0.240 0.449 -0.746 -9.156 9.207
C 1.085 1.134 0.441 -10.392 -0.943 -6.320
C 1.593 0.646 -0.749 6.969 1.032 -8.406
C 0.206 2.317 0.254 3.778 3.630 -8.378
C 1.779 1.278 1.520 12.476 -2.065 4.160
H -1.960 -3.697 -0.675 -1.641 1.133 0.711
H -2.829 -2.399 0.502 -1.233 -0.031 1.194
H -0.601 -2.976 -2.406 -1.677 -10.222 -3.585
H -0.565 -1.584 -2.761 -1.583 3.875 -3.261
H 0.577 -1.931 -1.798 1.379 -0.859 0.119
H -1.179 0.348 -1.256 -1.857 -0.704 0.872
H -3.012 -0.019 0.816 -8.967 -0.548 0.479
H 0.429 -0.788 1.049 -0.594 1.268 -2.134
H 0.984 0.628 -1.731 0.071 -0.266 2.072
H 2.303 -0.271 -0.798 -1.505 1.301 0.725
H 2.381 1.534 -1.247 -1.371 -1.933 1.388
H -0.122 2.551 1.161 -2.088 1.743 3.205
H -0.458 2.418 -0.777 0.917 -0.890 3.104
H 1.094 2.970 -0.179 -1.876 0.582 1.330
H 2.672 2.015 1.234 -1.777 -0.926 0.926
H 2.538 0.232 1.627 -2.122 2.469 0.055
H 1.441 1.447 2.451 -1.768 0.768 2.794